**Reaction enthalpies from bond strengths, computed (isolated molecules, 298.15 K, bond dissociation enthalpies in kJ/mol, machine-learned potential, ±2 kJ/mol)**

CCC1CC(=O)NC1=O + ammonia, N -> NC1CC(=O)NC1=O + ethane, CC: ΔH 40 kJ/mol
  broken: C-C in CCC1CC(=O)NC1=O 351, N-H in ammonia, N 449
  formed: C-N in NC1CC(=O)NC1=O 337, C-H in ethane, CC 423